Computed enthalpies of homolysis (gas phase, 298.15 K, ±2 kJ/mol):

O=C1OC(CO)CC1F:

bond	radicals formed	enthalpy of homolysis (kJ/mol)
C-C	O=C1O[CH]CC1F + [CH2]O	369
C-O	[CH2]C1CC(F)C(=O)O1 + hydroxyl radical, [OH]	404
C-F	O=C1[CH]CC(CO)O1 + fluorine atom, [F]	432
C-H	O=C1O[C](CO)CC1F + hydrogen atom, [H]	409
C-H	O=C1OC([CH]O)CC1F + hydrogen atom, [H]	404
O-H	[O]CC1CC(F)C(=O)O1 + hydrogen atom, [H]	449
C-H	O=C1OC(CO)[CH]C1F + hydrogen atom, [H]	422
C-H	O=C1OC(CO)C[C]1F + hydrogen atom, [H]	389

O=C1OC(CO)CC1O:

bond	radicals formed	enthalpy of homolysis (kJ/mol)
C-C	O=C1O[CH]CC1O + [CH2]O	368
C-O	[CH2]C1CC(O)C(=O)O1 + hydroxyl radical, [OH]	402
C-O	O=C1[CH]CC(CO)O1 + hydroxyl radical, [OH]	374
C-H	O=C1O[C](CO)CC1O + hydrogen atom, [H]	409
C-H	O=C1OC([CH]O)CC1O + hydrogen atom, [H]	400
O-H	[O]CC1CC(O)C(=O)O1 + hydrogen atom, [H]	449
C-H	O=C1OC(CO)[CH]C1O + hydrogen atom, [H]	425
C-H	O=C1OC(CO)C[C]1O + hydrogen atom, [H]	353
O-H	[O]C1CC(CO)OC1=O + hydrogen atom, [H]	453

O=C1OC(CO)CC1S:

bond	radicals formed	enthalpy of homolysis (kJ/mol)
C-C	O=C1O[CH]CC1S + [CH2]O	367
C-O	[CH2]C1CC(S)C(=O)O1 + hydroxyl radical, [OH]	401
C-S	O=C1[CH]CC(CO)O1 + sulfanyl radical, [SH]	283
C-H	O=C1O[C](CO)CC1S + hydrogen atom, [H]	412
C-H	O=C1OC([CH]O)CC1S + hydrogen atom, [H]	400
O-H	[O]CC1CC(S)C(=O)O1 + hydrogen atom, [H]	449
C-H	O=C1OC(CO)[CH]C1S + hydrogen atom, [H]	415
C-H	O=C1OC(CO)C[C]1S + hydrogen atom, [H]	348
S-H	O=C1OC(CO)CC1[S] + hydrogen atom, [H]	369

O=C1OC(CO)CC1[N+](=O)[O-]:

bond	radicals formed	enthalpy of homolysis (kJ/mol)
C-C	O=C1O[CH]CC1[N+](=O)[O-] + [CH2]O	372
C-O	[CH2]C1CC([N+](=O)[O-])C(=O)O1 + hydroxyl radical, [OH]	405
C-H	O=C1O[C](CO)CC1[N+](=O)[O-] + hydrogen atom, [H]	413
C-H	O=C1OC([CH]O)CC1[N+](=O)[O-] + hydrogen atom, [H]	401
O-H	[O]CC1CC([N+](=O)[O-])C(=O)O1 + hydrogen atom, [H]	449
C-H	O=C1OC(CO)[CH]C1[N+](=O)[O-] + hydrogen atom, [H]	421
C-H	O=C1OC(CO)C[C]1[N+](=O)[O-] + hydrogen atom, [H]	405
C-N	O=C1[CH]CC(CO)O1 + O=[N+][O-]	212

O=C1OC(CO)CC1c1ccccc1:

bond	radicals formed	enthalpy of homolysis (kJ/mol)
C-C	O=C1O[CH]CC1c1ccccc1 + [CH2]O	367
C-O	[CH2]C1CC(c2ccccc2)C(=O)O1 + hydroxyl radical, [OH]	403
C-C	O=C1[CH]CC(CO)O1 + phenyl radical, [c]1ccccc1	403
C-H	O=C1O[C](CO)CC1c1ccccc1 + hydrogen atom, [H]	407
C-H	O=C1OC([CH]O)CC1c1ccccc1 + hydrogen atom, [H]	400
O-H	[O]CC1CC(c2ccccc2)C(=O)O1 + hydrogen atom, [H]	449
C-H	O=C1OC(CO)[CH]C1c1ccccc1 + hydrogen atom, [H]	417
C-H	O=C1OC(CO)C[C]1c1ccccc1 + hydrogen atom, [H]	341
C-H	O=C1OC(CO)CC1c1[c]cccc1 + hydrogen atom, [H]	469
C-H	O=C1OC(CO)CC1c1c[c]ccc1 + hydrogen atom, [H]	472
C-H	O=C1OC(CO)CC1c1cc[c]cc1 + hydrogen atom, [H]	473

O=C1OC(Cc2ccccc2)CC1Br:

bond	radicals formed	enthalpy of homolysis (kJ/mol)
C-C	O=C1O[CH]CC1Br + benzyl radical, [CH2]c1ccccc1	332
C-C	[CH2]C1CC(Br)C(=O)O1 + phenyl radical, [c]1ccccc1	438
C-Br	O=C1[CH]CC(Cc2ccccc2)O1 + bromine atom, [Br]	260
C-H	O=C1O[C](Cc2ccccc2)CC1Br + hydrogen atom, [H]	406
C-H	O=C1OC([CH]c2ccccc2)CC1Br + hydrogen atom, [H]	381
C-H	O=C1OC(Cc2[c]cccc2)CC1Br + hydrogen atom, [H]	470
C-H	O=C1OC(Cc2c[c]ccc2)CC1Br + hydrogen atom, [H]	471
C-H	O=C1OC(Cc2cc[c]cc2)CC1Br + hydrogen atom, [H]	473
C-H	O=C1OC(Cc2ccccc2)[CH]C1Br + hydrogen atom, [H]	405
C-H	O=C1OC(Cc2ccccc2)C[C]1Br + hydrogen atom, [H]	382

O=C1OC(Cc2ccccc2)CC1C(F)(F)F:

bond	radicals formed	enthalpy of homolysis (kJ/mol)
C-C	O=C1O[CH]CC1C(F)(F)F + benzyl radical, [CH2]c1ccccc1	335
C-C	[CH2]C1CC(C(F)(F)F)C(=O)O1 + phenyl radical, [c]1ccccc1	444
C-C	O=C1[CH]CC(Cc2ccccc2)O1 + F[C](F)F	386
C-F	O=C1OC(Cc2ccccc2)CC1[C](F)F + fluorine atom, [F]	530
C-H	O=C1O[C](Cc2ccccc2)CC1C(F)(F)F + hydrogen atom, [H]	409
C-H	O=C1OC([CH]c2ccccc2)CC1C(F)(F)F + hydrogen atom, [H]	387
C-H	O=C1OC(Cc2[c]cccc2)CC1C(F)(F)F + hydrogen atom, [H]	470
C-H	O=C1OC(Cc2c[c]ccc2)CC1C(F)(F)F + hydrogen atom, [H]	472
C-H	O=C1OC(Cc2cc[c]cc2)CC1C(F)(F)F + hydrogen atom, [H]	474
C-H	O=C1OC(Cc2ccccc2)[CH]C1C(F)(F)F + hydrogen atom, [H]	418
C-H	O=C1OC(Cc2ccccc2)C[C]1C(F)(F)F + hydrogen atom, [H]	407

O=C1OC(Cc2ccccc2)CC1Cl:

bond	radicals formed	enthalpy of homolysis (kJ/mol)
C-C	O=C1O[CH]CC1Cl + benzyl radical, [CH2]c1ccccc1	334
C-C	[CH2]C1CC(Cl)C(=O)O1 + phenyl radical, [c]1ccccc1	439
C-Cl	O=C1[CH]CC(Cc2ccccc2)O1 + chlorine atom, [Cl]	317
C-H	O=C1O[C](Cc2ccccc2)CC1Cl + hydrogen atom, [H]	407
C-H	O=C1OC([CH]c2ccccc2)CC1Cl + hydrogen atom, [H]	384
C-H	O=C1OC(Cc2[c]cccc2)CC1Cl + hydrogen atom, [H]	470
C-H	O=C1OC(Cc2c[c]ccc2)CC1Cl + hydrogen atom, [H]	472
C-H	O=C1OC(Cc2cc[c]cc2)CC1Cl + hydrogen atom, [H]	473
C-H	O=C1OC(Cc2ccccc2)[CH]C1Cl + hydrogen atom, [H]	414
C-H	O=C1OC(Cc2ccccc2)C[C]1Cl + hydrogen atom, [H]	378